**Calculated vibrations (gas phase, harmonic)**

**C[C@@H]1[C@@H]2[C@H]([Si](C)(C)CN)C[C@H]2N[C@@H]1C(=O)NC(F)(F)F, C12H22F3N3OSi**

Frequencies (harmonic, cm-1): 19, 28, 36, 52, 77, 87, 99, 102, 116, 130, 147, 160, 164, 174, 180, 212, 221, 226, 260, 266, 277, 311, 338, 344, 370, 399, 416, 421, 512, 549, 561, 565, 604, 616, 639, 654, 681, 685, 690, 698, 705, 741, 758, 767, 795, 805, 828, 848, 854, 895, 901, 914, 917, 948, 957, 1003, 1017, 1038, 1064, 1066, 1090, 1093, 1103, 1120, 1148, 1171, 1184, 1197, 1218, 1221, 1242, 1254, 1263, 1266, 1275, 1282, 1288, 1294, 1308, 1318, 1344, 1358, 1372, 1387, 1406, 1434, 1456, 1461, 1462, 1469, 1473, 1486, 1492, 1506, 1516, 1526, 1665, 1787, 2955, 2978, 3023, 3029, 3031, 3046, 3053, 3065, 3077, 3087, 3090, 3104, 3106, 3108, 3117, 3125, 3134, 3136, 3494, 3521, 3532, 3575
Zero-point energy: 216.2 kcal/mol
Entropy at 298.15 K (vibrations below 60 cm^-1 counted as 60): 653.4 J/(mol K)
Rotational constants (GHz): 0.567, 0.162, 0.153

**C[C@@H]1[C@@H]2CCN[C@H]2C[C@@H]1C(=O)Nc1cccc2nnccc12, C17H20N4O**

Frequencies (harmonic, cm-1): 10, 24, 26, 70, 80, 97, 118, 170, 173, 181, 204, 243, 256, 274, 289, 321, 334, 399, 410, 435, 442, 470, 494, 512, 524, 549, 578, 586, 614, 634, 672, 677, 708, 744, 771, 786, 811, 816, 823, 834, 844, 866, 894, 897, 928, 939, 941, 943, 976, 1001, 1002, 1012, 1023, 1037, 1042, 1048, 1080, 1087, 1104, 1130, 1134, 1151, 1155, 1170, 1188, 1193, 1197, 1220, 1223, 1243, 1244, 1283, 1286, 1299, 1304, 1311, 1316, 1325, 1344, 1371, 1378, 1386, 1402, 1412, 1420, 1426, 1438, 1442, 1485, 1492, 1502, 1505, 1511, 1514, 1533, 1565, 1589, 1628, 1664, 1758, 2957, 3008, 3035, 3039, 3041, 3057, 3058, 3067, 3074, 3108, 3115, 3126, 3129, 3181, 3196, 3211, 3220, 3252, 3551, 3656
Zero-point energy: 221.6 kcal/mol
Entropy at 298.15 K (vibrations below 60 cm^-1 counted as 60): 577.1 J/(mol K)
Rotational constants (GHz): 0.829, 0.121, 0.114

**C[C@@H]1[C@@H]2CCN[C@H]2C[C@H]1C(=O)Nc1cccc2nnccc12, C17H20N4O**

Frequencies (harmonic, cm-1): 4, 18, 25, 51, 75, 93, 120, 156, 169, 174, 215, 222, 255, 267, 284, 304, 333, 398, 409, 428, 443, 470, 492, 503, 525, 556, 578, 580, 611, 632, 653, 672, 718, 736, 771, 798, 813, 823, 830, 832, 844, 868, 895, 900, 925, 939, 942, 974, 980, 986, 1003, 1007, 1021, 1040, 1045, 1072, 1082, 1088, 1105, 1110, 1135, 1147, 1158, 1175, 1186, 1194, 1202, 1220, 1228, 1237, 1265, 1281, 1286, 1293, 1300, 1305, 1316, 1324, 1347, 1372, 1388, 1393, 1400, 1412, 1417, 1425, 1439, 1439, 1485, 1498, 1505, 1506, 1508, 1513, 1533, 1568, 1589, 1628, 1665, 1762, 2915, 3024, 3026, 3032, 3034, 3054, 3055, 3064, 3077, 3095, 3112, 3115, 3122, 3178, 3196, 3210, 3220, 3254, 3553, 3660
Zero-point energy: 221.4 kcal/mol
Entropy at 298.15 K (vibrations below 60 cm^-1 counted as 60): 582.0 J/(mol K)
Rotational constants (GHz): 0.758, 0.122, 0.111

**C[C@@H]1[C@@H](C(=O)Nc2cocn2)C[C@]2(B(O)O)SCC[C@@H]12, C12H17BN2O4S**

Frequencies (harmonic, cm-1): 20, 47, 61, 74, 98, 107, 122, 158, 173, 189, 198, 202, 230, 240, 268, 309, 350, 358, 375, 392, 400, 454, 496, 501, 536, 544, 567, 600, 630, 680, 695, 698, 699, 718, 743, 762, 783, 813, 837, 861, 863, 890, 898, 934, 956, 970, 979, 1009, 1024, 1037, 1041, 1074, 1079, 1091, 1098, 1109, 1143, 1162, 1165, 1178, 1187, 1207, 1222, 1246, 1248, 1257, 1271, 1290, 1292, 1310, 1318, 1328, 1348, 1369, 1393, 1408, 1414, 1420, 1434, 1483, 1502, 1504, 1510, 1510, 1538, 1590, 1660, 1716, 2964, 3024, 3026, 3044, 3060, 3062, 3080, 3097, 3110, 3111, 3116, 3141, 3289, 3344, 3558, 3641, 3846
Zero-point energy: 187.5 kcal/mol
Entropy at 298.15 K (vibrations below 60 cm^-1 counted as 60): 575.6 J/(mol K)
Rotational constants (GHz): 0.808, 0.154, 0.143

**C[C@@H]1[C@@H](C(=O)Nc2cocn2)C[C@]2(B(O)O)SCC[C@H]12, C12H17BN2O4S**

Frequencies (harmonic, cm-1): 36, 39, 52, 64, 97, 104, 111, 138, 157, 176, 192, 216, 220, 255, 291, 308, 334, 344, 367, 383, 423, 444, 480, 530, 537, 564, 586, 629, 650, 678, 688, 695, 700, 704, 739, 748, 764, 802, 845, 849, 855, 892, 908, 933, 956, 971, 985, 997, 1012, 1024, 1029, 1049, 1060, 1068, 1074, 1076, 1092, 1142, 1152, 1164, 1194, 1199, 1222, 1242, 1262, 1285, 1289, 1302, 1310, 1322, 1329, 1336, 1355, 1368, 1378, 1393, 1396, 1419, 1426, 1486, 1500, 1504, 1508, 1512, 1546, 1608, 1661, 1737, 3022, 3034, 3044, 3048, 3065, 3070, 3082, 3099, 3111, 3114, 3117, 3129, 3286, 3346, 3522, 3738, 3841
Zero-point energy: 187.5 kcal/mol
Entropy at 298.15 K (vibrations below 60 cm^-1 counted as 60): 580.0 J/(mol K)
Rotational constants (GHz): 0.639, 0.182, 0.157